Computed conformers of OCc1nc(C#C[C@H]2C[C@@H]3CCCCC[C@@H]3CO2)n[nH]1 (isolated molecules, atoms numbered as in the SMILES, hydrogens last, ±0.4 kJ/mol):

conformer: shape | energy above the lowest (kJ/mol)
1: H21-O1-C2-C3 178°; O1-C2-C3-N4 179°; C7 on C8 equatorial; C11 on C10 axial; C15 on C16 equatorial | 0.00
2: H21-O1-C2-C3 79°; O1-C2-C3-N4 -160°; C7 on C8 equatorial; C11 on C10 axial; C15 on C16 equatorial | 0.80
3: H21-O1-C2-C3 -180°; O1-C2-C3-N4 180° | 2.30
4: H21-O1-C2-C3 78°; O1-C2-C3-N4 -159° | 3.60
5: H21-O1-C2-C3 45°; O1-C2-C3-N4 -52°; C7 on C8 equatorial; C11 on C10 axial; C15 on C16 equatorial | 3.96